A distorted molecule, calculated positions (Å) and forces (eV/Å, ±0.009). Atoms in the order of the SMILES, hydrogens last

**CN(/C=C/[SiH3])CCC#N**

Energy above the relaxed shape: 11.152 eV

| atom | x (Å) | y (Å) | z (Å) | Fx (eV/Å) | Fy (eV/Å) | Fz (eV/Å) |
| --- | --- | --- | --- | --- | --- | --- |
| C1 | -1.259 | -0.759 | -1.279 | 11.599 | -5.879 | -7.770 |
| N2 | 0.185 | -0.557 | -0.782 | -1.680 | -3.175 | 0.919 |
| C3 | 0.469 | 0.674 | -0.425 | -16.382 | 1.949 | -11.418 |
| C4 | -0.373 | 1.781 | -0.720 | -0.305 | -0.206 | 0.122 |
| Si5 | 0.065 | 3.594 | -0.516 | 5.030 | -6.456 | 3.160 |
| C6 | 0.842 | -1.636 | 0.156 | -6.854 | -0.380 | -7.542 |
| C7 | 0.039 | -1.843 | 1.257 | 5.476 | 2.018 | 7.962 |
| C8 | 0.781 | -2.895 | 2.189 | -13.956 | 22.837 | -24.580 |
| N9 | 1.119 | -3.501 | 2.896 | 11.929 | -20.837 | 23.716 |
| H10 | -1.186 | -0.331 | -2.292 | -1.106 | 0.288 | 0.818 |
| H11 | -1.078 | -2.020 | -1.573 | -1.173 | 3.263 | 0.712 |
| H12 | -1.977 | -0.731 | -0.706 | -7.147 | 1.251 | 5.864 |
| H13 | 1.099 | 0.798 | 0.105 | 15.025 | 2.934 | 11.202 |
| H14 | -1.484 | 1.717 | -1.025 | 1.937 | -0.708 | 0.047 |
| H15 | -0.712 | 4.084 | 0.387 | -3.480 | 2.470 | 3.214 |
| H16 | 1.537 | 3.502 | 0.372 | -1.843 | 0.294 | -1.376 |
| H17 | 0.301 | 4.285 | -1.575 | 0.643 | 2.870 | -4.389 |
| H18 | 1.677 | -1.265 | 0.318 | 7.695 | 3.176 | 1.913 |
| H19 | 0.984 | -2.493 | -0.486 | -0.134 | -0.549 | -0.070 |
| H20 | -0.043 | -0.540 | 2.002 | 0.658 | -3.632 | -1.770 |
| H21 | -0.915 | -1.944 | 1.272 | -5.931 | -1.530 | -0.735 |